# Geometry, calculated (isolated molecules, Å, at the energy minimum)

37
C12H15ClN4O5
H 0.646 1.401 1.676
C -2.877 0.242 0.959
C 1.913 -1.906 -0.542
C -1.053 -1.308 -0.236
C -2.684 1.992 -0.931
O 2.344 0.404 -0.589
O 2.450 1.538 1.378
H -3.111 -0.863 -0.933
C 2.840 -2.802 0.005
H -0.153 1.937 -0.365
N 1.486 -2.402 -1.705
H -1.605 -0.355 2.705
H 4.075 2.930 0.064
H 3.388 -2.749 0.929
O -2.618 3.271 -0.331
O -0.294 1.201 1.552
C -2.563 0.071 2.411
C 0.032 -0.236 -0.437
Cl -0.802 -2.352 1.211
H 1.550 -0.566 1.063
H 0.054 -0.080 -1.521
C 2.806 1.366 0.229
C -2.353 -0.530 -0.238
H 3.942 1.949 -1.367
C -2.031 0.937 -0.088
O -3.390 0.403 3.233
H -3.931 0.477 0.854
N 2.976 -3.837 -0.820
N 3.731 2.114 -0.402
C -0.535 1.064 0.171
H -3.720 1.701 -1.139
H 2.026 -4.152 -2.593
H -1.037 -2.013 -1.059
H -2.937 3.191 0.572
H -2.166 2.088 -1.886
N 2.151 -3.538 -1.808
C 1.448 -0.590 -0.021

Structure: NC(=O)O[C@H](c1cn[nH]n1)[C@H]1[C@@H](Cl)[C@H]2[C@@H](C=O)[C@@]2(CO)[C@H]1O

19
C5H11FOSi
H 1.980 -0.526 2.523
H -0.969 1.570 -1.544
H 1.697 1.218 2.542
C 1.681 0.330 1.915
C 0.207 -1.138 0.497
H -2.634 -0.979 -2.064
C -0.546 0.795 -2.185
H 0.316 -2.007 1.151
C 0.323 0.114 1.319
C -0.699 0.947 1.504
H -0.754 1.060 -3.224
H -1.666 0.748 1.066
H -0.434 -1.887 -2.579
O -1.039 -1.256 -0.170
Si -1.195 -0.921 -1.760
H 2.430 0.446 1.130
H 1.038 -1.168 -0.217
F 0.848 0.819 -2.011
H -0.585 1.835 2.109

Structure: C=C(C)CO[SiH2]CF

31
C9H19NOSi
C 1.162 1.051 2.524
C -1.828 -1.266 -1.549
C 1.102 1.176 1.009
C -1.368 1.086 1.161
C -0.120 -0.039 -3.766
H 2.095 1.533 2.811
H -1.689 2.076 1.497
C 1.197 -0.397 2.915
H -2.699 -0.664 -1.813
H 0.816 0.458 -4.022
Si -0.226 -0.376 -1.932
H 1.138 -1.594 -0.277
H -1.285 0.424 2.017
H -0.941 0.596 -4.104
H 2.158 -0.902 -1.531
H 0.441 -2.014 4.034
H -1.889 -2.199 -2.113
H 1.957 -0.995 2.426
H 0.340 1.561 3.024
H -1.900 -1.521 -0.490
C 1.210 -1.408 -1.350
H 0.686 1.848 -1.354
H -1.074 1.892 -1.271
H -2.137 0.684 0.506
O 2.135 1.253 0.355
C 0.370 -0.964 3.792
N -0.120 1.145 0.424
H -0.393 -0.387 4.300
H -0.167 -0.971 -4.332
H 1.223 -2.374 -1.859
C -0.194 1.289 -1.032

Structure: C=CCC(=O)N(C)C[Si](C)(C)C

25
C9H10BNO4
C 0.167 -0.724 1.139
H 0.193 0.345 2.999
H 1.537 2.550 2.179
O 0.591 4.229 0.420
H 2.035 -1.413 0.338
C -1.813 -1.712 0.147
H -1.849 -0.258 1.711
C 0.388 -2.366 -0.632
N -1.607 -3.377 -1.649
C -1.222 -0.846 1.055
C -0.994 -2.459 -0.685
H 1.484 2.647 -2.098
C 0.608 3.250 -0.262
H -0.269 2.662 -2.096
H 0.621 4.207 -2.156
O -0.862 -4.014 -2.379
H -2.884 -1.817 0.076
C 0.958 -1.494 0.284
H 0.989 -2.967 -1.296
H 1.766 -0.118 2.436
C 0.613 3.201 -1.755
C 0.795 0.249 2.089
O -2.828 -3.449 -1.667
B 1.005 1.704 1.537
O 0.579 1.971 0.265

Structure: CC(=O)OBCc1ccc([N+](=O)[O-])cc1

13
C4H3F3N2O
C -1.515 1.817 -0.118
C 1.456 -1.116 0.194
C -0.227 -0.003 -0.893
F -0.483 2.585 0.184
F -1.950 1.228 0.980
N 0.432 -0.087 0.171
O -1.213 0.912 -1.104
H 2.413 -0.647 0.418
H 1.553 -1.654 -0.754
H -0.120 -0.620 -1.781
C 1.173 -2.098 1.248
F -2.479 2.576 -0.603
N 0.961 -2.893 2.058

Structure: N#CC/N=C/OC(F)(F)F

38
C13H19N5S
C 0.449 3.418 -0.876
H 2.204 3.354 -2.079
H 3.164 1.292 -1.415
H -1.287 -0.664 -2.725
C -0.725 -2.211 3.367
H -2.541 -0.710 -1.679
H -0.737 -2.009 4.431
C -0.829 0.033 -0.861
H 2.406 -0.228 0.177
H 0.798 -1.320 -0.974
H 2.870 2.242 0.021
H -1.310 0.498 1.123
C 1.529 2.634 -1.612
H -0.809 -2.801 -0.463
H -2.345 1.491 -0.987
C -0.470 -3.742 1.477
N -1.260 -0.286 0.494
C -0.741 -2.669 0.604
C -0.458 -3.520 2.886
C -1.259 1.493 -1.104
C 2.371 1.679 -0.772
C -0.962 -1.440 1.188
H 1.076 2.084 -2.440
C -0.659 2.595 -0.214
H -1.455 3.284 0.071
N -1.544 -0.868 -1.767
S 0.009 -5.799 2.548
H -0.291 2.176 0.723
H 1.125 0.774 0.764
N -0.194 -4.614 3.616
H -0.017 4.097 -1.595
N -0.214 -5.025 1.151
H 0.917 4.051 -0.118
H 0.902 -0.022 -2.127
H -1.065 1.719 -2.154
N -0.961 -1.222 2.552
C 0.670 -0.245 -1.082
C 1.644 0.481 -0.148

Structure: NC1(Nc2cc3nsnc3cn2)CCCCCCC1